**Geometry (computed, gas phase, Å, at the energy minimum)**

14
C5H4FN3O
C 0.469 -0.125 -1.163
C -0.439 0.079 -0.113
C -1.851 0.343 -0.376
H 2.509 -0.525 -1.667
N 1.262 -0.200 1.456
H 3.145 -0.574 0.780
F 0.037 -0.079 -2.419
O -2.513 0.530 1.796
C 1.784 -0.366 -0.884
H -2.167 0.377 -1.408
N -2.804 0.549 0.470
C 2.127 -0.392 0.469
H -1.551 0.351 1.907
N -0.009 0.033 1.154
SMILES: O/N=C\c1nnccc1F